Isomers, calculated (gas phase, 298.15 K):

C11H11F3O (±0.2 kcal/mol):

| isomer | enthalpy above the lowest of these (kcal/mol) |
| --- | --- |
| OCc1cccc(/C=C\CC(F)(F)F)c1 | 1.6 |
| OCc1cccc(/C=C/CC(F)(F)F)c1 | 0.0 |

C17H10N4 (±0.9 kcal/mol):

| isomer | enthalpy above the lowest of these (kcal/mol) |
| --- | --- |
| C(#Cn1nc2ccccc2n1)c1ccc2ncccc2c1 | 3.6 |
| C(#Cn1nnc2cccnc21)c1cccc2ccccc12 | 0.0 |

C14H20N2O2S2 (±0.3 kcal/mol):

| isomer | enthalpy above the lowest of these (kcal/mol) |
| --- | --- |
| O=S(=O)(Nc1ccccc1)[C@]12CCCCC[C@@H]1NCS2 | 1.7 |
| O=S(=O)(Nc1ccccc1)[C@]12CCCCC[C@H]1NCS2 | 0.0 |

C7H8N2O (±0.5 kcal/mol):

| isomer | enthalpy above the lowest of these (kcal/mol) |
| --- | --- |
| c1nncc2c1CCCO2 | 20.2 |
| C[C@H]1Cc2ncncc2O1 | 0.0 |